Enthalpies of isomers, calculated (gas phase, 298.15 K, ±0.3 kcal/mol):

C9H18NO2P:

isomer: relative enthalpy (kcal/mol)
CP(C)/C=N/OC(=O)CC(C)(C)C: 0.0
CP(C)/C=N\OC(=O)CC(C)(C)C: 0.6

C14H22N4OS:

O[C@@]12CNCCCC[C@@]1(CNc1ccccn1)NCS2: 0.0
O[C@@]12CNCCCC[C@]1(CNc1ccccn1)NCS2: 3.6

C11H12O3:

O=C(O)C/C=C(\c1ccco1)C1CC1: 0.0
O=C(O)C/C=C(/c1ccco1)C1CC1: 0.5

C14H24N5O4P:

CN([C@@H]1C[C@@]2(Oc3cnnn3P(C)C)CC[C@H]2O1)[C@H]1C[C@@H](NO)O1: 0.0
CN([C@@H]1C[C@H](NO)O1)[C@@H]1C[C@@]2(Oc3cnnn3P(C)C)CC[C@H]2O1: 1.4